Enthalpies of isomers of C12H11F2NO, calculated (isolated molecules, 298.15 K, ±1.1 kJ/mol)

isomer: enthalpy above the lowest of these (kJ/mol)
C=C/C=C(\C(=O)c1ccc(N)cc1)C(F)F: 0.0
C=C/C=C(/C(=O)c1ccc(N)cc1)C(F)F: 2.0